**Proton affinities, calculated (isolated molecules, 298.15 K, machine-learned potential, ±2 kJ/mol)**

CC(=O)Nc1cc2ccc(N(C)C)cc2o1

{"ion_formed": "CC(=O)Nc1cc2ccc([NH+](C)C)cc2o1", "atom": "N", "proton_affinity_kj_per_mol": 959.1}
{"ion_formed": "CC(=[OH+])Nc1cc2ccc(N(C)C)cc2o1", "atom": "O", "proton_affinity_kj_per_mol": 912.6}

C#Cc1coc(C2CC2)n1

{"ion_formed": "C#Cc1coc(C2CC2)[nH+]1", "atom": "N", "proton_affinity_kj_per_mol": 918.7}

O=S(=O)(NCC(F)(F)F)c1cccc(S)c1

{"ion_formed": "O=S(=[OH+])(NCC(F)(F)F)c1cccc(S)c1", "atom": "O", "proton_affinity_kj_per_mol": 808.6}
{"ion_formed": "O=S(=O)(NCC(F)(F)F)c1cccc([SH2+])c1", "atom": "S", "proton_affinity_kj_per_mol": 768.4}

Clc1cn[nH]c1

{"ion_formed": "Clc1c[nH][nH+]c1", "atom": "N", "proton_affinity_kj_per_mol": 868.3}